Relaxed molecules: computed positions (pm); atoms in the order of the SMILES, hydrogens last

## CC(C)(C)[SiH2]Cc1ccc(F)cc1

atom	x (pm)	y (pm)	z (pm)
C1	320.6	-78.9	49.6
C2	182.7	-13.6	34.5
C3	87.6	-75.2	137.6
C4	195.3	136.8	60.1
Si5	123.1	-44.9	-141.5
C6	-29.9	53.9	-190.3
C7	-147.2	32.4	-98.9
C8	-191.0	133.2	-13.0
C9	-295.9	112.3	75.9
C10	-357.3	-11.4	77.5
F11	-458.9	-32.8	162.9
C12	-317.9	-113.9	-6.7
C13	-212.6	-91.0	-94.5
H14	316.4	-186.4	31.3
H15	357.6	-64.0	151.5
H16	393.4	-35.7	-19.2
H17	76.6	-182.7	122.7
H18	127.4	-59.4	238.2
H19	-11.8	-30.3	133.7
H20	235.8	154.3	160.1
H21	98.4	186.6	54.5
H22	262.4	184.5	-11.7
H23	231.9	-9.2	-235.7
H24	93.3	-189.4	-157.2
H25	-55.3	25.1	-292.6
H26	-3.6	159.9	-193.6
H27	-142.3	229.8	-15.3
H28	-330.0	190.0	142.7
H29	-368.8	-209.0	-2.9
H30	-180.4	-170.8	-160.2

## CCCOC(=O)/C=C/C(F)(F)F

atom	x (pm)	y (pm)	z (pm)
C1	-98.3	-279.2	-156.5
C2	51.8	-256.6	-147.3
C3	92.3	-179.8	-23.9
O4	33.0	-48.7	-32.7
C5	56.1	30.9	72.3
O6	121.2	-0.5	168.7
C7	-9.1	162.9	53.1
C8	5.1	257.1	145.7
C9	-57.1	392.2	133.6
F10	-126.0	407.7	20.5
F11	-141.1	415.2	235.3
F12	36.3	487.9	137.3
H13	-135.0	-332.6	-68.7
H14	-123.7	-338.0	-244.4
H15	-151.5	-184.5	-162.7
H16	104.2	-352.4	-144.4
H17	87.8	-203.4	-235.5
H18	200.3	-168.2	-16.2
H19	56.6	-227.8	67.3
H20	-66.5	178.6	-36.9
H21	63.2	239.5	235.1

## NC/C=C/C(=O)C[SiH3]

atom	x (pm)	y (pm)	z (pm)
N1	309.0	56.3	113.6
C2	218.8	118.8	18.9
C3	76.4	70.9	15.1
C4	25.6	-26.0	91.7
C5	-113.9	-74.9	86.6
O6	-147.1	-167.9	158.0
C7	-212.0	-12.9	-9.1
Si8	-205.6	-92.4	-179.7
H9	275.4	67.8	208.2
H10	315.8	-43.0	96.5
H11	261.0	107.6	-81.3
H12	218.0	226.4	38.0
H13	13.1	120.7	-57.6
H14	87.2	-77.9	164.2
H15	-312.0	-30.0	30.9
H16	-196.6	94.5	-19.8
H17	-230.1	-237.1	-168.1
H18	-73.5	-69.8	-241.4
H19	-309.3	-30.9	-264.9

## COC(=O)CNC(=O)CCF

atom	x (pm)	y (pm)	z (pm)
C1	266.5	177.8	294.9
O2	247.9	94.5	179.6
C3	120.7	71.7	147.5
O4	26.1	115.2	208.3
C5	110.6	-15.7	25.4
N6	-28.1	-38.6	-4.0
C7	-64.4	-106.2	-115.2
O8	17.5	-154.4	-191.7
C9	-213.5	-121.2	-138.1
C10	-249.5	-80.8	-278.9
F11	-230.6	56.1	-293.0
H12	220.6	132.0	382.1
H13	221.9	275.5	278.0
H14	373.7	186.1	307.5
H15	163.6	-109.2	43.7
H16	161.5	32.9	-58.0
H17	-95.7	7.5	54.4
H18	-271.9	-63.5	-66.6
H19	-237.8	-226.8	-125.0
H20	-185.0	-131.0	-350.7
H21	-354.0	-101.8	-300.6

## C=C/C=C(\C=C)C(=O)CC#N

atom	x (pm)	y (pm)	z (pm)
C1	-111.1	183.7	288.6
C2	-57.4	89.6	209.5
C3	-50.1	106.1	66.1
C4	-4.2	15.4	-23.2
C5	39.6	-121.0	11.6
C6	-34.4	-207.0	81.9
C7	0.1	58.9	-165.9
O8	-41.4	166.1	-203.9
C9	57.1	-39.4	-268.8
C10	201.3	-55.8	-252.9
N11	315.2	-67.6	-237.4
H12	-152.5	274.5	246.9
H13	-115.0	171.4	395.8
H14	-17.2	-1.0	252.7
H15	-81.8	201.7	25.9
H16	137.2	-152.4	-23.6
H17	-133.5	-180.7	116.5
H18	2.5	-305.8	105.4
H19	35.6	0.2	-367.7
H20	9.7	-137.0	-257.4

## OC(O)(Cl)CCCl

atom	x (pm)	y (pm)	z (pm)
O1	44.0	-140.3	-104.0
C2	-56.1	-66.6	-46.1
O3	-157.1	-151.1	-10.7
Cl4	-120.0	53.4	-172.5
C5	-16.1	11.8	77.9
C6	73.8	131.4	57.5
Cl7	233.8	87.9	-11.8
H8	120.5	-83.3	-118.6
H9	-169.6	-213.1	-83.4
H10	-108.4	47.5	123.8
H11	30.0	-60.0	145.8
H12	95.0	178.9	152.7
H13	30.1	203.3	-10.9

## CC[C@@H]1C(=O)OC[C@H]1N(C)C

atom	x (pm)	y (pm)	z (pm)
C1	-58.2	-27.1	-269.1
C2	-107.8	-106.5	-149.2
C3	-21.9	-83.2	-24.6
C4	-62.2	-181.3	83.7
O5	-40.1	-298.9	87.8
O6	-132.5	-117.6	180.5
C7	-146.6	21.8	149.1
C8	-43.5	54.3	40.6
N9	74.5	119.1	96.6
C10	163.0	166.7	-8.1
C11	147.6	36.6	191.5
H12	44.0	-55.7	-294.3
H13	-58.8	80.2	-249.7
H14	-120.6	-45.3	-356.4
H15	-106.6	-213.0	-172.0
H16	-211.7	-80.2	-126.9
H17	82.6	-101.4	-50.0
H18	-248.5	38.7	114.5
H19	-129.3	79.1	239.8
H20	-86.4	124.7	-30.6
H21	108.2	232.3	-75.6
H22	207.8	85.7	-67.5
H23	244.1	223.8	37.0
H24	227.1	96.4	235.7
H25	81.9	3.1	271.5
H26	193.8	-52.0	145.5

## C/C=C\CP(=O)(O)O

atom	x (pm)	y (pm)	z (pm)
C1	111.3	38.7	199.3
C2	76.3	-95.8	144.3
C3	51.3	-125.5	16.6
C4	53.7	-27.9	-97.7
P5	-102.0	58.9	-112.7
O6	-138.6	149.4	-4.0
O7	-86.1	126.6	-255.4
O8	-209.9	-55.7	-138.0
H9	209.1	36.2	247.5
H10	111.0	116.3	123.4
H11	38.7	68.0	275.2
H12	70.6	-176.9	216.1
H13	24.6	-227.3	-8.6
H14	130.7	48.2	-85.4
H15	72.6	-78.9	-192.2
H16	-141.4	204.9	-263.6
H17	-272.0	-59.3	-64.6